**Geometry of O=C(O)c1coc(Cc2ccccc2)n1, C11H9NO3 (computed, isolated molecules, Å, at the energy minimum)**

24
O=C(O)c1coc(Cc2ccccc2)n1 C11H9NO3
H -2.425 -2.611 -1.020
C -0.061 2.944 -0.154
C -0.619 -1.504 -0.708
C -0.025 -3.400 1.233
C 0.573 -1.404 0.011
O 0.668 1.427 1.243
C 0.050 2.635 1.155
C -0.650 4.141 -0.787
O -0.584 4.127 -2.127
H -0.148 3.305 -2.394
H -0.230 3.125 2.067
H 1.781 -2.281 1.549
N 0.493 1.917 -0.913
C 0.861 -2.356 0.984
H -1.897 -4.305 0.706
O -1.143 5.045 -0.173
C -1.505 -2.543 -0.458
H 0.211 -4.135 1.990
H 1.860 -0.292 -1.309
H -0.852 -0.762 -1.461
H 2.413 -0.363 0.365
C -1.208 -3.496 0.513
C 0.904 1.055 -0.041
C 1.533 -0.270 -0.271

Rotational constants (GHz): 1.569, 0.283, 0.270